# Calculated conformers of CP(C)[C@@H]1CC[C@@H](c2ccc(C#N)cc2)C1 (gas phase, atoms numbered as in the SMILES, hydrogens last, machine-learned potential, ±0.4 kJ/mol)

| conformer | shape | ΔE (kJ/mol) |
| --- | --- | --- |
| 1 | C1-P2-C4-C5 -174°; C6-C7-C8-C9 67° | 0.0 |
| 2 | C1-P2-C4-C5 -73°; C6-C7-C8-C9 52° | 3.1 |
| 3 | C1-P2-C4-C5 178°; C6-C7-C8-C9 58° | 3.3 |
| 4 | C1-P2-C4-C5 178°; C6-C7-C8-C9 -178° | 5.5 |
| 5 | C1-P2-C4-C5 45°; C6-C7-C8-C9 68° | 6.3 |